**Conformers (computed, gas phase, atoms numbered as in the SMILES, hydrogens last, from a machine-learned potential, ±0.004 eV)**

**N[C@@H](c1nnn(C(=O)O)n1)S(N)(=O)=O**

conformer	shape	energy above the lowest (eV)
1	H15-N1-C2-C3 179°; N1-C2-C3-N4 -125°; N5-N6-C7-O8 -179°; N6-C7-O9-H18 0°; N1-C2-S11-N12 -55°; hydrogen bond O9-H···N5 2.04 Å	0.000
2	H15-N1-C2-C3 176°; N1-C2-C3-N4 65°; N5-N6-C7-O8 -179°; N6-C7-O9-H18 0°; N1-C2-S11-N12 -53°; hydrogen bond O9-H···N5 2.03 Å	0.012
3	H15-N1-C2-C3 -173°; N1-C2-C3-N4 31°; N5-N6-C7-O8 0°; N6-C7-O9-H18 0°; N1-C2-S11-N12 171°; hydrogen bond O9-H···N10 2.03 Å	0.045
4	H15-N1-C2-C3 -64°; N1-C2-C3-N4 65°; N5-N6-C7-O8 0°; N6-C7-O9-H18 -180°; N1-C2-S11-N12 -54°	0.048
5	H15-N1-C2-C3 56°; N1-C2-C3-N4 68°; N5-N6-C7-O8 -1°; N6-C7-O9-H18 -180°; N1-C2-S11-N12 -58°	0.061

**COc1cnnc(Oc2ncc(C=O)c(OC)c2C(F)(F)F)c1**

conformer	shape	energy above the lowest (eV)
1	C1-O2-C3-C4 180°; N6-C7-O8-C9 -20°; C7-O8-C9-N10 -68°; C11-C12-C13-O14 5°; C12-C15-O16-C17 92°	0.000
2	C1-O2-C3-C4 -180°; N6-C7-O8-C9 6°; C7-O8-C9-N10 95°; C11-C12-C13-O14 12°; C12-C15-O16-C17 76°	0.009
3	C1-O2-C3-C4 1°; N6-C7-O8-C9 -11°; C7-O8-C9-N10 -88°; C11-C12-C13-O14 11°; C12-C15-O16-C17 76°	0.049
4	C1-O2-C3-C4 -179°; N6-C7-O8-C9 28°; C7-O8-C9-N10 58°; C11-C12-C13-O14 170°; C12-C15-O16-C17 87°	0.064

**O=[N+]([O-])c1ccc(Cc2cccc(CF)c2)cc1**

conformer	shape	energy above the lowest (eV)
1	O1-N2-C4-C5 180°; C6-C7-C8-C9 117°; C7-C8-C9-C10 -66°; C12-C13-C14-F15 172°	0.000
2	O1-N2-C4-C5 179°; C6-C7-C8-C9 106°; C7-C8-C9-C10 104°; C12-C13-C14-F15 173°	0.003
3	O1-N2-C4-C5 -179°; C6-C7-C8-C9 74°; C7-C8-C9-C10 75°; C12-C13-C14-F15 -174°	0.004
4	O1-N2-C4-C5 -179°; C6-C7-C8-C9 -119°; C7-C8-C9-C10 -127°; C12-C13-C14-F15 -16°	0.005
5	O1-N2-C4-C5 -179°; C6-C7-C8-C9 112°; C7-C8-C9-C10 -39°; C12-C13-C14-F15 172°	0.006